Tautomeric equilibria (computed, gas phase, 298.15 K, ±1.9 kJ/mol)

| tautomer A | tautomer B | ΔH (A to B) (kJ/mol) | ΔG (A to B) (kJ/mol) |
| --- | --- | --- | --- |
| C=Cc1cc(CN)[nH]n1 | CC=C1C=C(CN)N=N1 | 85 | 83 |
| C=Cc1cc(CN)[nH]n1 | C=Cc1cc(CN)n[nH]1 | 7 | 5 |
| C=Cc1cc(F)n[nH]1 | C=Cc1cc(F)[nH]n1 | 12 | 12 |
| C=Cc1cc(F)n[nH]1 | CC=C1C=C(F)N=N1 | 82 | 81 |
| C=Cc1cc(N(C)C)n[nH]1 | CC=C1C=C(N(C)C)N=N1 | 64 | 64 |
| C=Cc1cc(N(C)C)n[nH]1 | C=Cc1cc(N(C)C)[nH]n1 | 6 | 8 |
| C=Cc1cc(S(C)(=O)=O)n[nH]1 | C=Cc1cc(S(C)(=O)=O)[nH]n1 | -3 | -2 |
| C=Cc1cc(S(C)(=O)=O)n[nH]1 | CC=C1C=C(S(C)(=O)=O)N=N1 | 85 | 84 |
| C=Cc1cc(S(C)=O)n[nH]1 | C=Cc1cc(S(C)=O)[nH]n1 | -3 | -2 |
| C=Cc1cc(S(C)=O)n[nH]1 | CC=C1C=C(S(C)=O)N=N1 | 80 | 79 |
| C=Cc1cc(S)[nH]n1 | CC=C1CC(=S)N=N1 | 98 | 97 |
| C=Cc1cc(S)[nH]n1 | C=CC1=NNC(=S)C1 | 23 | 26 |
| C=Cc1cc(S)[nH]n1 | C=Cc1cc(S)n[nH]1 | 3 | 1 |
| C=Cc1cc(S)[nH]n1 | C=Cc1cc(=S)[nH][nH]1 | 48 | 51 |
| C=Cc1cc([N+](=O)[O-])[nH]n1 | CC=C1C=C([N+](=O)[O-])N=N1 | 94 | 92 |
| C=Cc1cc([N+](=O)[O-])[nH]n1 | C=Cc1cc([N+](=O)[O-])n[nH]1 | 2 | 1 |
| C=Cc1cc([N+](=O)[O-])[nH]n1 | C=CC1=CC([N+](=O)[O-])N=N1 | 121 | 119 |
| C=Cc1cc([N+](=O)[O-])[nH]n1 | C=CC1=CC(=[N+]([O-])O)N=N1 | 100 | 102 |
| C=Cc1cc([SiH3])[nH]n1 | C=Cc1cc([SiH3])n[nH]1 | 7 | 6 |
| C=Cc1cc([SiH3])[nH]n1 | CC=C1C=C([SiH3])N=N1 | 88 | 88 |
| CC#Cc1cc(-c2ccc(F)cc2)n[nH]1 | CC#Cc1cc(-c2ccc(F)cc2)[nH]n1 | 9 | 9 |
| CC#Cc1cc(C(=O)OC)n[nH]1 | CC#CC1=CC(=C(O)OC)N=N1 | 127 | 127 |
| CC#Cc1cc(C(=O)OC)n[nH]1 | CC#Cc1cc(C(=O)OC)[nH]n1 | -5 | -5 |
| CC#Cc1cc(C(=O)OC)n[nH]1 | CC#CC1=CC(C(=O)OC)N=N1 | 129 | 128 |
| CC#Cc1cc(C2CCC2)[nH]n1 | CC#Cc1cc(C2CCC2)n[nH]1 | -6 | -6 |
| CC#Cc1cc(CC)n[nH]1 | CC#Cc1cc(CC)[nH]n1 | 6 | 6 |